# Heats of reaction, computed (gas phase, 298.15 K, from a machine-learned potential, ±0.04 eV)

reaction                                                                                                                 type                                             reaction enthalpy (eV)  Gibbs energy of reaction (eV)  log10 K
CCc1cccc(F)c1SC(C)C1CCC(C)CC1 + ClCl → CCc1cc(Cl)cc(F)c1SC(C)C1CCC(C)CC1 + Cl                                            chlorination of the aromatic ring                -1.292                  -1.248                         21.1
CCc1cccc(F)c1SC(C)C1CCC(C)CC1 + ClCl → CCc1cccc(F)c1SC(C)C1CCC(C)C(Cl)C1 + Cl                                            chlorination of a saturated carbon               -1.423                  -1.392                         23.5
CCc1cccc(N)c1S(=O)(=O)c1cc(C(F)(F)F)on1 + ClCl → Nc1cccc(CCCl)c1S(=O)(=O)c1cc(C(F)(F)F)on1 + Cl                          chlorination of a saturated carbon               -1.232                  -1.201                         20.3
CCc1cccc(N)c1S(=O)(=O)c1cc(C(F)(F)F)on1 + ClCl → CC(Cl)c1cccc(N)c1S(=O)(=O)c1cc(C(F)(F)F)on1 + Cl                        chlorination of a saturated carbon               -1.233                  -1.203                         20.3
CCc1cccc(Nc2nsc(C(C)C)n2)c1 + C → CC + CCc1cccc(Nc2nsc(CC)n2)c1                                                          exchange of groups with methane                  0.193                   0.139                          -2.3
CCc1cccc(Nc2nsc(C(C)C)n2)c1 + ClCl → CCc1cccc(Nc2nsc(C(C)CCl)n2)c1 + Cl                                                  chlorination of a saturated carbon               -1.208                  -1.178                         19.9
CCc1cccc(Oc2c[nH]cc2CCO)n1 + ClCl → CC(Cl)c1cccc(Oc2c[nH]cc2CCO)n1 + Cl                                                  chlorination of a saturated carbon               -1.227                  -1.218                         20.6
CCc1cccc(Oc2c[nH]cc2CCO)n1 + C → CC + Cc1cccc(Oc2c[nH]cc2CCO)n1                                                          exchange of groups with methane                  0.122                   0.074                          -1.3
CCc1cccc(S(N)(=O)=O)c1NC(=O)c1cnnc2scnc12 + ClCl → CCc1cc(Cl)cc(S(N)(=O)=O)c1NC(=O)c1cnnc2scnc12 + Cl                    chlorination of the aromatic ring                -1.200                  -1.164                         19.7
CCc1cccc(S(N)(=O)=O)c1NC(=O)c1cnnc2scnc12 + O[N+](=O)[O-] → CCc1cc([N+](=O)[O-])cc(S(N)(=O)=O)c1NC(=O)c1cnnc2scnc12 + O  nitration of the aromatic ring with nitric acid  -1.179                  -1.107                         18.7
CCc1cccc2c1CC1SCCCOC21 + O[N+](=O)[O-] → CCc1ccc([N+](=O)[O-])c2c1CC1SCCCOC21 + O                                        nitration of the aromatic ring with nitric acid  -1.287                  -1.222                         20.7
CCc1cccc2c1CC1SCCCOC21 + ClCl → CCc1cccc2c1CC1(Cl)SCCCOC21 + Cl                                                          chlorination of a saturated carbon               -1.310                  -1.266                         21.4